Snake of single atoms of Mg and O, Mg9O3, computed:

Start (Å):
Mg -0.05 0.00 0.15
Mg 1.01 1.67 -0.05
Mg 2.48 2.63 0.14
Mg 4.15 1.40 0.05
Mg 5.14 -0.26 0.08
Mg 6.23 -1.96 0.05
Mg 7.98 -2.63 -0.06
O 9.23 -1.24 -0.10
O 10.35 0.62 -0.03
Mg 11.43 2.20 0.03
O 13.02 2.40 -0.03
Mg 14.30 0.83 0.04

Relaxed: Mg9O3
Energy released: 555 kcal/mol, ±2%

Relaxed positions (Å):
Mg -1.23 3.08 1.45
Mg -0.84 4.47 -1.22
Mg 0.41 5.63 1.29
Mg 1.52 3.03 0.10
Mg 4.15 1.62 -0.09
Mg 6.82 0.36 -0.18
Mg 9.45 -0.80 -0.22
O 11.36 -0.81 -0.49
O 10.75 -2.20 0.04
Mg 12.65 -2.19 -0.19
O 14.29 -2.90 -0.14
Mg 15.92 -3.64 -0.07

Heated to 2200 K, 1.5 ps at each temperature: Mg4O3 and 5 Mg

* * *

Tree of single atoms of Al and O, Al2O9:

Start (Å):
O (0.01, -0.06, -0.02); O (-0.02, 1.67, 0.04); O (-0.08, 3.38, -0.01); O (-0.06, 4.99, 0.13); O (0.09, 6.42, 0.08); O (-0.01, 8.08, -0.06); O (-3.66, 3.56, -0.07); O (-1.66, 2.97, 0.06); O (1.72, 2.95, 0.06); Al (-2.38, 6.43, 0.12); Al (2.40, 6.50, -0.07)

Relaxed: Al2O5 and 2 O2
Energy released: 2203 kJ/mol, ±2%